Calculated conformers (isolated molecules, atoms numbered as in the SMILES, hydrogens last, from a machine-learned potential, ±0.1 kcal/mol)

**O=C(O)c1n[nH]cc1/C=C(\C=N/O)Sc1cccc(S)c1**

conformer,shape,ΔE (kcal/mol)
1,O1-C2-O3-H22 -180°; O1-C2-C4-N5 179°; C7-C8-C9-C10 3°; C9-C10-C11-N12 59°; C11-N12-O13-H27 174°; hydrogen bond O3-H···N5 2.08 Å,0.00
2,O1-C2-O3-H22 -179°; O1-C2-C4-N5 176°; C7-C8-C9-C10 -48°; C9-C10-C11-N12 82°; C11-N12-O13-H27 170°; hydrogen bond O3-H···N5 2.10 Å,0.39
3,O1-C2-O3-H22 0°; O1-C2-C4-N5 -178°; C7-C8-C9-C10 -2°; C9-C10-C11-N12 -61°; C11-N12-O13-H27 -175°,0.46
4,O1-C2-O3-H22 0°; O1-C2-C4-N5 160°; C7-C8-C9-C10 132°; C9-C10-C11-N12 -58°; C11-N12-O13-H27 -178°,2.58

**O=C(O)c1n[nH]cc1/C=C(\C=N\O)Sc1cccc(S)c1**

conformer,shape,ΔE (kcal/mol)
1,O1-C2-O3-H22 180°; O1-C2-C4-N5 -179°; C7-C8-C9-C10 -35°; C9-C10-C11-N12 170°; C11-N12-O13-H27 -179°; hydrogen bond O3-H···N5 2.09 Å,0.00
2,O1-C2-O3-H22 177°; O1-C2-C4-N5 -171°; C7-C8-C9-C10 -105°; C9-C10-C11-N12 -35°; C11-N12-O13-H27 174°; hydrogen bond O3-H···N5 2.09 Å,0.75
3,O1-C2-O3-H22 180°; O1-C2-C4-N5 -180°; C7-C8-C9-C10 -28°; C9-C10-C11-N12 48°; C11-N12-O13-H27 -173°; hydrogen bond O3-H···N5 2.08 Å,1.24
4,O1-C2-O3-H22 0°; O1-C2-C4-N5 180°; C7-C8-C9-C10 -32°; C9-C10-C11-N12 164°; C11-N12-O13-H27 -178°,1.59
5,O1-C2-O3-H22 -180°; O1-C2-C4-N5 178°; C7-C8-C9-C10 34°; C9-C10-C11-N12 -173°; C11-N12-O13-H27 180°; hydrogen bond O3-H···N5 2.10 Å,2.42

**O=C(O)c1n[nH]nc1OCc1cncnc1[N+](=O)[O-]**

conformer,shape,ΔE (kcal/mol)
1,O1-C2-O3-H20 0°; O1-C2-C4-N5 -178°; N7-C8-O9-C10 1°; C8-O9-C10-C11 73°; O9-C10-C11-C12 61°,0.00
2,O1-C2-O3-H20 0°; O1-C2-C4-N5 177°; N7-C8-O9-C10 -2°; C8-O9-C10-C11 180°; O9-C10-C11-C12 12°,0.00
3,O1-C2-O3-H20 0°; O1-C2-C4-N5 1°; N7-C8-O9-C10 1°; C8-O9-C10-C11 73°; O9-C10-C11-C12 61°,0.69
4,O1-C2-O3-H20 2°; O1-C2-C4-N5 -3°; N7-C8-O9-C10 -14°; C8-O9-C10-C11 -169°; O9-C10-C11-C12 -126°,1.37

**O=C(O)c1nc(C(=O)C2CCC2)cnc1COC1CCCC1**

conformer,shape,ΔE (kcal/mol)
1,O1-C2-O3-H23 5°; O1-C2-C4-N5 55°; N5-C6-C7-O8 -179°; C6-C7-C9-C10 178°; N14-C15-C16-O17 -137°,0.00
2,O1-C2-O3-H23 0°; O1-C2-C4-N5 134°; N5-C6-C7-O8 180°; C6-C7-C9-C10 -82°; N14-C15-C16-O17 128°,0.54
3,O1-C2-O3-H23 0°; O1-C2-C4-N5 -134°; N5-C6-C7-O8 -178°; C6-C7-C9-C10 -79°; N14-C15-C16-O17 -127°,0.55
4,O1-C2-O3-H23 0°; O1-C2-C4-N5 133°; N5-C6-C7-O8 -180°; C6-C7-C9-C10 70°; N14-C15-C16-O17 123°,0.71
5,O1-C2-O3-H23 0°; O1-C2-C4-N5 174°; N5-C6-C7-O8 180°; C6-C7-C9-C10 -179°; N14-C15-C16-O17 7°,2.10

**O=C(O)c1nc(/C=N/O)c(O)c2[nH]nnc12**

conformer,shape,ΔE (kcal/mol)
1,O1-C2-O3-H17 -180°; O1-C2-C4-N5 180°; N5-C6-C7-N8 -180°; C7-N8-O9-H19 -180°; C6-C10-O11-H20 0°; hydrogen bond O3-H···N5 1.99 Å; hydrogen bond O11-H···N8 1.80 Å,0.00
2,O1-C2-O3-H17 180°; O1-C2-C4-N5 0°; N5-C6-C7-N8 -180°; C7-N8-O9-H19 -180°; C6-C10-O11-H20 0°; hydrogen bond O3-H···N15 1.92 Å; hydrogen bond O11-H···N8 1.79 Å,0.83
3,O1-C2-O3-H17 0°; O1-C2-C4-N5 177°; N5-C6-C7-N8 180°; C7-N8-O9-H19 -180°; C6-C10-O11-H20 0°; hydrogen bond O11-H···N8 1.80 Å,2.21
4,O1-C2-O3-H17 0°; O1-C2-C4-N5 -2°; N5-C6-C7-N8 180°; C7-N8-O9-H19 180°; C6-C10-O11-H20 0°; hydrogen bond O11-H···N8 1.80 Å,2.32

**O=C(O)c1nc(/C=N\O)c(O)c2[nH]nnc12**

conformer,shape,ΔE (kcal/mol)
1,O1-C2-O3-H17 180°; O1-C2-C4-N5 180°; N5-C6-C7-N8 149°; C7-N8-O9-H19 -179°; C6-C10-O11-H20 25°; hydrogen bond O3-H···N5 1.99 Å; hydrogen bond O11-H···O9 1.69 Å,0.00
2,O1-C2-O3-H17 180°; O1-C2-C4-N5 0°; N5-C6-C7-N8 149°; C7-N8-O9-H19 -179°; C6-C10-O11-H20 25°; hydrogen bond O3-H···N15 1.93 Å; hydrogen bond O11-H···O9 1.68 Å,1.01
3,O1-C2-O3-H17 0°; O1-C2-C4-N5 -171°; N5-C6-C7-N8 149°; C7-N8-O9-H19 -179°; C6-C10-O11-H20 24°; hydrogen bond O11-H···O9 1.69 Å,2.26
4,O1-C2-O3-H17 0°; O1-C2-C4-N5 3°; N5-C6-C7-N8 150°; C7-N8-O9-H19 -179°; C6-C10-O11-H20 24°; hydrogen bond O11-H···O9 1.68 Å,2.37